Effects of one substituent (calculated, gas phase, 298.15 K, ±0.02 eV):

**Bond dissociation enthalpy**

substituent      molecule              product                       bond dissociation enthalpy (eV)
methoxy          COc1ccc(S)nc1         COc1c[c]c(S)nc1 + [H]         4.908
phenyl           Sc1ccc(-c2ccccc2)cn1  Sc1[c]cc(-c2ccccc2)cn1 + [H]  4.916
mercapto         Sc1ccc(S)nc1          Sc1c[c]c(S)nc1 + [H]          4.921
methoxycarbonyl  COC(=O)c1ccc(S)nc1    COC(=O)c1c[c]c(S)nc1 + [H]    4.937
carboxy          O=C(O)c1ccc(S)nc1     O=C(O)c1c[c]c(S)nc1 + [H]     4.941

**Proton affinity**

substituent    molecule                   product                        proton affinity (eV)
bromo          NC(=O)COC(=S)CBr           NC(=O)COC(=[SH+])CBr           8.664
4-pyridyl      NC(=O)COC(=S)Cc1ccncc1     NC(=O)COC(=[SH+])Cc1ccncc1     8.774
H              CC(=S)OCC(N)=O             CC(=[SH+])OCC(N)=O             8.866
4-aminophenyl  NC(=O)COC(=S)Cc1ccc(N)cc1  NC(=O)COC(=[SH+])Cc1ccc(N)cc1  8.907
methoxy        COCC(=S)OCC(N)=O           COCC(=[SH+])OCC(N)=O           9.039

substituent       molecule          product                proton affinity (eV)
trifluoromethoxy  N=CCOC(F)(F)F     [NH2+]=CCOC(F)(F)F     9.125
H                 CC=N              CC=[NH2+]              9.421
cyclobutyl        N=CCC1CCC1        [NH2+]=CCC1CCC1        9.639
4-methoxyphenyl   COc1ccc(CC=N)cc1  COc1ccc(CC=[NH2+])cc1  9.797
methoxymethyl     COCCC=N           COCCC=[NH2+]           9.825